# Geometry, calculated (isolated molecules, Å, at the energy minimum)

28
C11H11NO4S
C 0.399 2.538 -0.396
H 0.439 3.603 -0.543
O 1.797 -4.262 0.945
H -0.270 -3.029 -0.114
H -2.604 4.591 -3.276
O 3.109 -2.647 2.315
H -1.384 -1.146 -1.318
C -0.455 1.619 -0.955
C 0.760 -3.364 3.140
C -0.565 -0.970 -0.637
C -1.529 1.890 -1.906
C 1.619 -0.481 1.135
O -1.620 3.199 -2.206
C 1.119 -1.753 0.914
C 0.048 -2.007 0.038
H 1.997 2.349 0.963
H 0.717 -2.461 3.742
C -0.089 0.333 -0.433
N 1.268 1.902 0.439
H -0.221 -3.632 2.758
H -2.492 3.000 -4.080
H 2.459 -0.330 1.798
C 0.996 0.550 0.441
C -2.657 3.517 -3.138
S 1.857 -3.099 1.779
H -3.626 3.228 -2.740
O -2.257 1.048 -2.376
H 1.186 -4.186 3.711

Structure: COC(=O)c1c[nH]c2cc(S(C)(=O)=O)ccc12

19
C5H10N2O2
H 1.420 2.463 -0.691
H -2.597 0.339 0.239
O 1.264 -0.581 -0.226
C 0.750 0.450 -0.627
H -2.030 -1.992 2.767
O -0.887 -2.253 0.479
H -0.317 -0.770 1.786
C -1.188 -1.064 1.197
C 1.589 1.546 -1.261
H -1.075 1.525 -1.162
C -1.551 0.053 0.249
H 1.176 1.739 -2.255
H 3.154 0.423 -1.871
H -0.037 -2.084 0.051
N -2.283 -1.280 2.096
H -3.077 -1.636 1.578
N 3.005 1.285 -1.363
C -0.701 0.716 -0.546
H 3.387 1.121 -0.441

Structure: NCC(=O)/C=C\[C@@H](N)O

34
C10H13N7O2S2
H -1.958 -1.686 -1.365
C -2.733 1.821 -2.581
H -2.000 -0.288 1.741
N 1.951 -0.404 2.003
C -1.238 0.334 -1.462
H -0.423 -1.282 3.283
C 2.674 -0.269 -0.237
O -0.072 1.334 2.731
O -0.758 2.626 0.734
C -3.615 0.759 -2.728
N 1.678 0.076 0.704
C 1.320 -1.675 2.294
H 1.779 -2.019 3.224
H 1.962 0.720 -2.105
N -2.079 0.684 1.462
C 0.378 0.321 0.290
H -0.816 2.417 -1.790
S -0.618 1.382 1.412
H -2.992 2.799 -2.958
N 3.792 -0.215 -2.276
C -1.520 1.613 -1.938
C 2.722 0.147 -1.601
H 1.676 0.310 2.663
H -2.592 0.807 0.598
H 4.070 -1.403 1.030
N -3.348 -0.478 -2.294
H -0.514 -2.568 2.286
N -0.144 -1.630 2.373
S 4.792 -1.078 -1.298
C -2.178 -0.677 -1.693
H 1.594 -2.370 1.501
C 3.801 -0.985 0.077
N -0.022 -0.020 -0.864
H -4.569 0.896 -3.218

Structure: NCNN(/C(=N/c1cccnc1)S(N)(=O)=O)c1cnsc1

34
C10H13N7O2S2
N -0.213 0.704 -0.622
H 2.023 0.340 -2.311
C 1.390 -0.508 -2.100
N -0.350 -0.142 1.633
C 0.231 -0.458 -1.279
C 0.197 -2.450 1.999
N -1.748 1.952 2.835
N 0.994 -3.518 1.984
C 2.730 -2.122 1.094
H -0.460 3.010 -2.959
S -1.729 2.013 1.220
C -0.379 -1.686 -1.227
N -2.243 2.293 -2.192
C -0.845 2.121 -2.461
C 2.238 -3.348 1.530
H 0.021 2.667 -0.675
H -0.884 2.291 3.236
H 2.240 -0.048 0.775
S 0.542 -2.777 -2.139
O -3.013 1.613 0.752
C 0.581 -1.186 1.547
H 3.750 -2.039 0.748
C -0.575 0.704 0.697
H -2.415 3.084 -1.588
H -0.717 1.279 -3.139
H 2.869 -4.226 1.525
H -0.810 -2.592 2.373
C 1.893 -1.019 1.104
H -1.271 -1.965 -0.692
O -1.173 3.285 0.866
H -2.646 1.482 -1.744
N 0.088 1.902 -1.337
N 1.666 -1.683 -2.627
H -1.981 1.028 3.173

Structure: NCNN(/C(=N\c1cccnc1)S(N)(=O)=O)c1cnsc1

26
C12H12OS
C -2.569 -0.520 -3.265
H -2.626 0.270 -4.010
O 2.430 0.505 3.082
H -0.911 -2.671 0.917
H 3.896 3.409 2.762
C 3.289 1.466 3.518
C 2.393 2.188 1.613
H 0.854 -1.617 2.574
H -3.239 -1.330 -3.549
H -2.123 -2.142 -1.261
C -0.448 -1.705 0.777
C -2.761 -0.131 -1.784
H -2.403 0.882 -1.595
C 3.307 2.516 2.662
C -0.730 -0.905 -0.295
H 3.802 1.253 4.437
C 0.935 0.092 1.267
H -0.811 -1.965 -3.365
C -1.173 -1.057 -2.887
C -1.664 -1.165 -1.420
C 1.888 0.959 1.917
H -0.415 -0.278 -2.976
H -3.741 -0.255 -1.330
H 2.142 2.780 0.750
C 0.501 -1.142 1.672
S 0.179 0.563 -0.209

Structure: c1coc(-c2ccc(C3CCC3)s2)c1